Computed reaction thermochemistry (isolated molecules, 298.15 K, ±3 kJ/mol):

reaction	type	heat of reaction (kJ/mol)	ΔG (kJ/mol)
CC + NC(=O)COC(=O)C(O)NC=O = CC(=O)NC(O)C(=O)OCC(N)=O + C	reverse of the exchange of groups with methane	-42	-41
CC(=O)NC(=O)C(=O)OCC(N)=O + [H][H] = CC(=O)NC(O)C(=O)OCC(N)=O	reverse of the loss of hydrogen from the alcohol	-76	-34
C=CC(Br)C(Br)(C(=O)C(F)(F)F)S(C)(=O)=O = C=CC=C(C(=O)C(F)(F)F)S(C)(=O)=O + BrBr	reverse of the addition of bromine to the C=C bond	57	5
C=CCC(C(=O)C(F)(F)F)S(C)(=O)=O = C=CC=C(C(=O)C(F)(F)F)S(C)(=O)=O + [H][H]	reverse of the hydrogenation of the C=C bond	115	80
CN(C)C1CCC(F)CC1Cl + Cl = CN(C)C1CCC(F)CC1 + ClCl	reverse of the chlorination of a saturated carbon	127	124
CN(C)C1CCC(F)C(Cl)C1 + Cl = CN(C)C1CCC(F)CC1 + ClCl	reverse of the chlorination of a saturated carbon	127	124